Geometry and vibrations of COC/C=C/C=C/C=C/S, C8H12OS (computed, gas phase, Å, at the energy minimum)

Harmonic vibrations (cm^-1): 46, 51, 81, 88, 126, 161, 193, 232, 253, 256, 266, 303, 368, 370, 455, 527, 670, 765, 802, 812, 883, 932, 933, 962, 975, 1022, 1040, 1069, 1161, 1173, 1176, 1188, 1214, 1244, 1269, 1279, 1312, 1320, 1328, 1361, 1423, 1481, 1500, 1506, 1522, 1618, 1667, 1703, 2704, 2955, 2976, 2995, 3051, 3138, 3142, 3143, 3149, 3150, 3173, 3179
Zero-point energy: 4.888 eV
Entropy at 298.15 K (vibrations below 60 cm^-1 counted as 60): 463.2 J/(mol K)
Rotational constants (GHz): 6.064, 0.237, 0.229

22
C8H12OS
C -3.349 -1.866 2.270
O -2.311 -1.262 1.536
C -2.805 -0.257 0.686
C -1.695 0.377 -0.080
C -0.404 0.036 0.025
C 0.649 0.672 -0.738
C 1.951 0.342 -0.632
C 3.002 0.975 -1.395
C 4.298 0.644 -1.271
S 5.649 1.339 -2.132
H -2.901 -2.632 2.896
H -3.861 -1.136 2.905
H -4.086 -2.329 1.606
H -3.542 -0.682 -0.011
H -3.334 0.507 1.274
H -1.990 1.167 -0.763
H -0.125 -0.754 0.712
H 0.358 1.457 -1.430
H 2.242 -0.440 0.062
H 2.710 1.752 -2.094
H 4.603 -0.129 -0.576
H 4.940 2.216 -2.851